Deprotonation enthalpies (calculated, gas phase, 298.15 K, machine-learned potential, ±2 kJ/mol):

**N#CC1(N)CC1(S)CN**

ion formed: atom | deprotonation enthalpy (kJ/mol)
N#CC1(N)CC1([S-])CN: S | 1414.8

**N#CC1(NO)CCC1**

N#CC1(N[O-])CCC1: O | 1514.0
N#CC1([N-]O)CCC1: N | 1536.6

**N#CC1(OC(F)(F)F)CCCCCC1CNc1ccsc1**

N#CC1(OC(F)(F)F)CCCCCC1C[N-]c1ccsc1: N | 1487.0